Enthalpies of homolysis (computed, isolated molecules, 298.15 K, ±2 kJ/mol):

OCN1CCC(Br)C1:

bond: radicals formed, enthalpy of homolysis (kJ/mol)
O-H: [O]CN1CCC(Br)C1 + [H], 440.1
C-H: OCN1C[CH]C(Br)C1 + [H], 405.8
C-H: OCN1CC[C](Br)C1 + [H], 404.0
C-H: O[CH]N1CCC(Br)C1 + [H], 398.6
C-O: [OH] + [CH2]N1CCC(Br)C1, 377.1
C-H: OCN1[CH]CC(Br)C1 + [H], 376.8
C-H: OCN1[CH]C(Br)CC1 + [H], 346.3
C-N: [CH2]O + BrC1CC[N]C1, 327.6
C-Br: OCN1C[CH]CC1 + [Br], 286.6

CSCOCOC(F)(F)F:

C-F: CSCOCO[C](F)F + [F], 536.5
C-O: CSCOC[O] + F[C](F)F, 424.8
C-H: CSCO[CH]OC(F)(F)F + [H], 420.7
C-O: [CH2]OCSC + [O]C(F)(F)F, 418.7
C-H: CS[CH]OCOC(F)(F)F + [H], 397.7
C-H: [CH2]SCOCOC(F)(F)F + [H], 397.7
C-O: CSC[O] + [CH2]OC(F)(F)F, 374.6
C-O: [CH2]SC + [O]COC(F)(F)F, 332.6
C-S: [CH3] + FC(F)(F)OCOC[S], 311.7
C-S: C[S] + [CH2]OCOC(F)(F)F, 305.6